# Bond strengths, computed (isolated molecules, 298.15 K, from a machine-learned potential, ±0.03 eV)

## CC(C)(C)CC(=O)Nc1cccc(C=O)c1

bond	radicals formed	bond dissociation enthalpy (eV)
C-H	CC(C)(C)CC(=O)Nc1cc[c]c(C=O)c1 + hydrogen atom ([H])	4.950
C-H	CC(C)(C)CC(=O)Nc1[c]c(C=O)ccc1 + hydrogen atom ([H])	4.947
C-H	CC(C)(C)CC(=O)Nc1[c]ccc(C=O)c1 + hydrogen atom ([H])	4.910
C-H	CC(C)(C)CC(=O)Nc1c[c]cc(C=O)c1 + hydrogen atom ([H])	4.898
C-N	CC(C)(C)CC([NH])=O + O=Cc1c[c]ccc1	4.811
C-H	[CH2]C(C)(C)CC(=O)Nc1cccc(C=O)c1 + hydrogen atom ([H])	4.408
C-C	CC(C)(C)CC(=O)Nc1c[c]ccc1 + formyl radical ([CH]=O)	4.314
N-H	CC(C)(C)CC(=O)[N]c1cccc(C=O)c1 + hydrogen atom ([H])	4.261
C-H	CC(C)(C)[CH]C(=O)Nc1cccc(C=O)c1 + hydrogen atom ([H])	4.100
C-H	CC(C)(C)CC(=O)Nc1cccc([C]=O)c1 + hydrogen atom ([H])	3.961
C-C	[CH2]C(C)(C)C + O=[C]Nc1cccc(C=O)c1	3.832
C-C	methyl radical ([CH3]) + C[C](C)CC(=O)Nc1cccc(C=O)c1	3.742
C-N	CC(C)(C)C[C]=O + [NH]c1cccc(C=O)c1	3.645
C-C	tert-butyl radical (C[C](C)C) + [CH2]C(=O)Nc1cccc(C=O)c1	3.618

## CCC1(O)CC(Cl)CC1C

bond	radicals formed	bond dissociation enthalpy (eV)
O-H	CCC1([O])CC(Cl)CC1C + hydrogen atom ([H])	4.547
C-H	[CH2]CC1(O)CC(Cl)CC1C + hydrogen atom ([H])	4.376
C-H	[CH2]C1CC(Cl)CC1(O)CC + hydrogen atom ([H])	4.363
C-H	C[CH]C1(O)CC(Cl)CC1C + hydrogen atom ([H])	4.281
C-H	CCC1(O)CC(Cl)[CH]C1C + hydrogen atom ([H])	4.231
C-H	CCC1(O)[CH]C(Cl)CC1C + hydrogen atom ([H])	4.217
C-H	CCC1(O)CC(Cl)C[C]1C + hydrogen atom ([H])	4.145
C-H	CCC1(O)C[C](Cl)CC1C + hydrogen atom ([H])	4.109
C-O	CC[C]1CC(Cl)CC1C + hydroxyl radical ([OH])	4.067
C-C	methyl radical ([CH3]) + [CH2]C1(O)CC(Cl)CC1C	3.879
C-C	CCC1(O)[CH]CC(Cl)C1 + methyl radical ([CH3])	3.749
C-C	ethyl radical ([CH2]C) + CC1CC(Cl)C[C]1O	3.686
C-Cl	CCC1(O)C[CH]CC1C + chlorine atom ([Cl])	3.604

## O=[N+]([O-])c1cnc(Cc2ccccc2)nc1

bond	radicals formed	bond dissociation enthalpy (eV)
C-H	O=[N+]([O-])c1cnc(Cc2[c]cccc2)nc1 + hydrogen atom ([H])	4.906
C-H	O=[N+]([O-])c1cnc(Cc2cc[c]cc2)nc1 + hydrogen atom ([H])	4.899
C-H	O=[N+]([O-])c1cnc(Cc2c[c]ccc2)nc1 + hydrogen atom ([H])	4.887
C-H	O=[N+]([O-])c1[c]nc(Cc2ccccc2)nc1 + hydrogen atom ([H])	4.709
C-C	[CH2]c1ncc([N+](=O)[O-])cn1 + phenyl radical ([c]1ccccc1)	4.029
C-C	O=[N+]([O-])c1cn[c]nc1 + benzyl radical ([CH2]c1ccccc1)	3.988
C-H	O=[N+]([O-])c1cnc([CH]c2ccccc2)nc1 + hydrogen atom ([H])	3.538
C-N	O=[N+][O-] + [c]1cnc(Cc2ccccc2)nc1	3.105